Calculated positions (Å) and forces (eV/Å, ±0.009), one bond to hydrogen stretched or pressed. Atoms in the order of the SMILES, hydrogens last

molecule                                  bond    relaxed length (Å)  length (Å)  force on H, away from its neighbour (eV/Å)  energy above the relaxed shape (eV)
C=C(CO/C=C/CCl)c1ccc(OC)cc1               C5–H21  1.082               1.191       -2.793                                      0.168
Cc1ccc([C@@H]2CC[C@H](OC(F)(F)F)C2=O)cc1  C8–H28  1.093               1.420       -4.378                                      0.973

C=C(CO/C=C/CCl)c1ccc(OC)cc1:

31
positions, forces
C 1.347 -0.448 -2.634 0.010 -0.011 -0.011
C 0.744 0.318 -1.718 -0.009 0.006 -0.016
C -0.122 1.468 -2.172 0.004 -0.028 -0.031
O -1.294 1.656 -1.387 -0.144 -0.036 0.073
C -2.231 0.686 -1.435 -1.853 0.644 1.630
C -2.245 -0.417 -2.190 -0.110 0.006 0.072
C -3.375 -1.368 -2.094 0.009 -0.029 -0.022
Cl -2.850 -2.931 -1.351 -0.007 -0.007 -0.001
C 0.926 0.114 -0.269 0.003 -0.005 0.046
C 0.963 1.185 0.620 -0.004 0.020 -0.034
C 1.174 0.993 1.984 -0.004 0.018 -0.004
C 1.333 -0.298 2.478 0.017 0.014 0.032
O 1.543 -0.599 3.786 -0.011 -0.011 -0.009
C 1.622 0.486 4.689 0.013 0.020 -0.006
C 1.267 -1.386 1.606 0.001 -0.036 -0.003
C 1.064 -1.179 0.255 0.001 0.006 -0.019
H 1.160 -0.305 -3.690 -0.001 0.001 0.012
H 2.049 -1.219 -2.352 -0.008 0.008 -0.002
H -0.394 1.334 -3.222 0.008 0.004 0.004
H 0.415 2.410 -2.076 -0.004 0.000 0.008
H -3.123 0.935 -0.686 2.088 -0.592 -1.758
H -1.427 -0.675 -2.846 0.000 0.022 0.009
H -4.175 -0.987 -1.468 0.003 0.012 0.008
H -3.776 -1.642 -3.066 0.007 0.004 0.005
H 0.831 2.195 0.255 0.002 -0.024 0.013
H 1.207 1.851 2.638 0.000 -0.010 -0.005
H 1.809 0.051 5.664 -0.002 -0.008 0.006
H 0.687 1.049 4.715 0.000 -0.003 -0.006
H 2.442 1.157 4.426 -0.011 -0.003 0.008
H 1.363 -2.383 2.012 0.001 0.023 -0.008
H 0.982 -2.029 -0.407 -0.001 -0.003 0.006

Cc1ccc([C@@H]2CC[C@H](OC(F)(F)F)C2=O)cc1:

31
positions, forces
C 3.047 0.986 -3.841 -0.003 -0.001 0.007
C 1.926 0.720 -2.875 0.019 -0.002 0.019
C 2.190 0.443 -1.533 -0.002 0.002 -0.013
C 1.161 0.167 -0.643 -0.001 0.007 -0.024
C -0.166 0.161 -1.072 0.002 0.002 -0.015
C -1.277 -0.104 -0.099 -0.004 0.012 -0.014
C -1.513 0.983 0.961 -0.347 -0.148 -0.108
C -2.230 0.246 2.098 -3.214 -0.542 -0.978
C -1.495 -1.078 2.187 -0.304 -0.194 -0.089
O -0.239 -0.919 2.883 -0.042 0.104 -0.034
C -0.240 -1.317 4.162 0.003 -0.043 0.059
F -1.165 -0.683 4.896 -0.002 0.012 -0.009
F -0.484 -2.623 4.294 -0.002 0.003 -0.011
F 0.947 -1.061 4.675 0.006 0.015 -0.001
C -1.087 -1.375 0.730 -0.028 0.043 -0.015
O -0.688 -2.439 0.344 0.008 -0.012 0.002
C -0.433 0.435 -2.410 0.001 0.000 0.028
C 0.600 0.714 -3.299 0.012 0.001 -0.014
H 3.895 1.450 -3.339 -0.005 -0.002 -0.003
H 3.397 0.056 -4.291 -0.002 0.007 -0.001
H 2.724 1.643 -4.646 0.001 -0.005 -0.004
H 3.213 0.441 -1.181 0.003 0.002 -0.003
H 1.395 -0.053 0.391 0.007 -0.005 0.021
H -2.209 -0.260 -0.656 0.002 0.010 0.026
H -2.082 1.823 0.571 0.011 0.019 0.003
H -0.551 1.361 1.309 0.010 -0.018 0.087
H -2.228 0.784 3.041 -0.309 -0.031 -0.042
H -3.578 -0.015 1.735 4.164 0.750 1.127
H -2.054 -1.905 2.617 0.021 0.021 -0.007
H -1.457 0.433 -2.762 -0.004 -0.002 -0.001
H 0.371 0.928 -4.335 -0.002 -0.002 0.005